Conformers (computed, isolated molecules, atoms numbered as in the SMILES, hydrogens last, from a machine-learned potential, ±0.4 kJ/mol)

CN(C)c1cccc(S(=O)(=O)NCC2CC2)c1:

conformer	shape	relative energy (kJ/mol)
1	C1-N2-C4-C5 -19°; C7-C8-S9-O10 22°; C8-S9-N12-C13 62°; S9-N12-C13-C14 177°; N12-C13-C14-C15 81°	0.0
2	C1-N2-C4-C5 -164°; C7-C8-S9-O10 24°; C8-S9-N12-C13 63°; S9-N12-C13-C14 171°; N12-C13-C14-C15 -149°	4.0
3	C1-N2-C4-C5 165°; C7-C8-S9-O10 32°; C8-S9-N12-C13 -60°; S9-N12-C13-C14 -168°; N12-C13-C14-C15 150°	4.2
4	C1-N2-C4-C5 -163°; C7-C8-S9-O10 42°; C8-S9-N12-C13 -82°; S9-N12-C13-C14 -179°; N12-C13-C14-C15 82°	4.6
5	C1-N2-C4-C5 -164°; C7-C8-S9-O10 -62°; C8-S9-N12-C13 90°; S9-N12-C13-C14 -79°; N12-C13-C14-C15 92°	4.7

COc1c(C=O)nn(CN)c1[C@](N)(CCO)S(C)(=O)=O:

conformer	shape	relative energy (kJ/mol)
1	C1-O2-C3-C4 -73°; C3-C4-C5-O6 4°; N7-N8-C9-N10 85°; N8-C9-N10-H27 -74°; N8-C11-C12-N13 169°; hydrogen bond O16-H···N10 1.96 Å	0.0
2	C1-O2-C3-C4 65°; C3-C4-C5-O6 -4°; N7-N8-C9-N10 -90°; N8-C9-N10-H27 55°; N8-C11-C12-N13 -31°; hydrogen bond O16-H···O19 1.93 Å	17.3
3	C1-O2-C3-C4 -61°; C3-C4-C5-O6 1°; N7-N8-C9-N10 -98°; N8-C9-N10-H27 71°; N8-C11-C12-N13 -17°; hydrogen bond N13-H···N10 2.21 Å	19.2
4	C1-O2-C3-C4 -71°; C3-C4-C5-O6 4°; N7-N8-C9-N10 -76°; N8-C9-N10-H27 -48°; N8-C11-C12-N13 173°; hydrogen bond N10-H···O20 2.18 Å; hydrogen bond N13-H···O19 2.15 Å; hydrogen bond O16-H···N13 1.97 Å	24.9
5	C1-O2-C3-C4 63°; C3-C4-C5-O6 -3°; N7-N8-C9-N10 -68°; N8-C9-N10-H27 56°; N8-C11-C12-N13 161°; hydrogen bond N10-H···O19 2.18 Å	28.9

CCCC(=S)OCC1CC1:

conformer	shape	relative energy (kJ/mol)
1	C1-C2-C3-C4 -179°; C2-C3-C4-S5 -98°; C3-C4-O6-C7 -178°; C4-O6-C7-C8 179°; O6-C7-C8-C9 -151°	0.0
2	C1-C2-C3-C4 -61°; C2-C3-C4-S5 -76°; C3-C4-O6-C7 -176°; C4-O6-C7-C8 81°; O6-C7-C8-C9 142°	0.2
3	C1-C2-C3-C4 -178°; C2-C3-C4-S5 -101°; C3-C4-O6-C7 -177°; C4-O6-C7-C8 179°; O6-C7-C8-C9 151°	0.2
4	C1-C2-C3-C4 65°; C2-C3-C4-S5 -115°; C3-C4-O6-C7 -180°; C4-O6-C7-C8 180°; O6-C7-C8-C9 -82°	0.3
5	C1-C2-C3-C4 61°; C2-C3-C4-S5 -118°; C3-C4-O6-C7 -179°; C4-O6-C7-C8 -178°; O6-C7-C8-C9 151°	0.4

O=C1NC(=O)[C@H](B(O)O)[C@H]1[SiH3]:

conformer	shape	relative energy (kJ/mol)
1	C4-C6-B7-O8 -148°; C6-B7-O8-H14 -178°; C6-B7-O9-H15 -5°; hydrogen bond O9-H···O5 2.03 Å	0.0
2	C4-C6-B7-O8 -156°; C6-B7-O8-H14 -2°; C6-B7-O9-H15 -3°; hydrogen bond O9-H···O5 2.00 Å	16.4

O=C1NC(=O)[C@@H](B(O)O)[C@H]1[SiH3]:

conformer	shape	relative energy (kJ/mol)
1	C4-C6-B7-O8 -25°; C6-B7-O8-H14 5°; C6-B7-O9-H15 179°; hydrogen bond O8-H···O5 1.94 Å	0.0
2	C4-C6-B7-O8 -118°; C6-B7-O8-H14 178°; C6-B7-O9-H15 180°	29.9
3	C4-C6-B7-O8 -145°; C6-B7-O8-H14 -178°; C6-B7-O9-H15 178°	34.4
4	C4-C6-B7-O8 -122°; C6-B7-O8-H14 3°; C6-B7-O9-H15 -4°	37.5

O=C(OCC(F)(F)F)c1cccc(/C=N\c2ncno2)c1:

conformer	shape	relative energy (kJ/mol)
1	O1-C2-O3-C4 0°; C2-O3-C4-C5 -178°; O3-C4-C5-F6 60°; O1-C2-C9-C10 -1°; C12-C13-C14-N15 -159°	0.0
2	O1-C2-O3-C4 0°; C2-O3-C4-C5 -175°; O3-C4-C5-F6 61°; O1-C2-C9-C10 4°; C12-C13-C14-N15 162°	1.1
3	O1-C2-O3-C4 3°; C2-O3-C4-C5 107°; O3-C4-C5-F6 61°; O1-C2-C9-C10 4°; C12-C13-C14-N15 -157°	1.8
4	O1-C2-O3-C4 -1°; C2-O3-C4-C5 178°; O3-C4-C5-F6 180°; O1-C2-C9-C10 -180°; C12-C13-C14-N15 -26°	1.9
5	O1-C2-O3-C4 0°; C2-O3-C4-C5 178°; O3-C4-C5-F6 -60°; O1-C2-C9-C10 180°; C12-C13-C14-N15 -22°	2.8